**Interaction energies, computed (isolated molecules, molecules kept rigid in the shapes that they have in contact, zero with the same shapes far apart, ±0.1 kcal/mol)**

OB(O)OCF and CC=O, H···O

| distance (Å) | interaction energy (kcal/mol) |
| --- | --- |
| 1.56 | -5.9 |
| 1.76 | -9.5 |
| 1.96 | -10.3 |
| 2.16 | -9.9 |
| 2.36 | -9.0 |
| 2.66 | -7.3 |
| 2.96 | -5.9 |
| 3.46 | -4.0 |
| 3.96 | -2.7 |
| 4.96 | -1.4 |
| 5.96 | -0.7 |
| 7.96 | -0.3 |

CSC(=O)CS and CNC(C)=O, S···C

| distance (Å) | interaction energy (kcal/mol) |
| --- | --- |
| 3.05 | -4.3 |
| 3.25 | -6.4 |
| 3.45 | -6.9 |
| 3.65 | -6.6 |
| 3.85 | -5.9 |
| 4.15 | -4.7 |
| 4.45 | -3.6 |
| 4.95 | -2.2 |
| 5.45 | -1.3 |
| 6.45 | -0.5 |
| 7.45 | -0.2 |
| 9.45 | 0.0 |